Computed geometry and vibrations (isolated molecules, Å, at the energy minimum)

**NS(=O)(=O)[C@H]1CC[C@H]2CCC[C@H]2S1, C8H15NO2S2**

28
C8H15NO2S2
H -0.199 1.405 3.205
N -0.485 -0.234 -3.677
H -1.097 -0.872 -4.163
H -0.941 0.620 -3.384
H -1.054 -0.618 2.222
H 0.571 1.689 -0.609
S -1.867 0.105 -0.725
H 1.258 0.423 3.087
O 1.296 0.014 -2.001
C -0.155 -2.003 0.010
C -0.997 0.889 0.662
C 0.060 1.952 0.312
H -1.519 -2.005 -1.652
H 1.111 -1.665 1.699
H 0.510 -2.769 -0.391
H 2.033 1.646 1.169
O 0.786 -2.214 -2.982
C 0.480 0.916 2.504
H 1.380 -0.540 0.379
C -0.833 -1.306 -1.169
C 0.606 -1.066 0.940
H -0.940 -2.513 0.572
H -1.824 1.367 1.192
C 1.042 1.946 1.507
H 1.144 2.929 1.963
S 0.357 -0.949 -2.477
C -0.310 -0.069 1.640
H -0.413 2.921 0.166

Vibrational wavenumbers, cm⁻¹: 54, 61, 128, 141, 173, 205, 242, 275, 286, 295, 312, 361, 400, 422, 456, 486, 515, 572, 588, 638, 649, 725, 757, 778, 814, 835, 876, 891, 907, 932, 953, 976, 1011, 1038, 1053, 1068, 1088, 1100, 1130, 1163, 1174, 1198, 1213, 1234, 1247, 1273, 1288, 1298, 1303, 1318, 1328, 1345, 1353, 1372, 1386, 1408, 1418, 1487, 1495, 1495, 1506, 1525, 1594, 3037, 3038, 3041, 3048, 3053, 3066, 3069, 3078, 3089, 3092, 3103, 3113, 3147, 3527, 3646
Zero-point energy: 148.3 kcal/mol
Entropy at 298.15 K (vibrations below 60 cm^-1 counted as 60): 461.1 J/(mol K)
Rotational constants (GHz): 1.166, 0.472, 0.464

**NS(=O)(=O)[C@H]1CC[C@H]2CCC[C@@H]2S1, C8H15NO2S2**

28
C8H15NO2S2
C 0.690 2.124 1.183
H -0.563 -0.300 -1.838
O -2.129 -3.297 -0.407
H -0.911 0.964 0.309
H 0.140 -2.825 1.039
C 0.944 3.012 -0.060
H 0.188 3.790 -0.145
H 0.013 2.581 1.902
H 1.635 -2.029 -0.604
C 0.138 0.837 0.584
C 0.965 0.657 -0.681
H 1.063 -0.550 -2.461
H -2.347 -3.189 2.183
S 0.257 -0.577 1.698
H -2.367 -1.513 2.410
H 1.908 3.511 0.017
H 0.210 -2.634 -1.441
C 0.896 2.061 -1.281
H -0.049 2.175 -1.814
H 1.698 2.248 -1.993
C -0.145 -1.901 0.534
O -2.434 -0.835 -0.194
C 0.472 -0.486 -1.546
H 1.629 1.908 1.697
H 1.997 0.453 -0.369
C 0.583 -1.824 -0.813
S -1.923 -2.073 0.300
N -2.561 -2.286 1.787

Vibrational wavenumbers, cm⁻¹: 62, 66, 90, 115, 186, 196, 240, 260, 286, 315, 324, 362, 393, 429, 455, 477, 513, 524, 582, 616, 652, 729, 757, 764, 794, 871, 889, 894, 918, 919, 948, 975, 1020, 1028, 1083, 1087, 1098, 1108, 1144, 1158, 1183, 1195, 1205, 1228, 1258, 1270, 1277, 1289, 1313, 1325, 1327, 1348, 1351, 1380, 1385, 1410, 1417, 1483, 1493, 1498, 1502, 1521, 1593, 2995, 3041, 3043, 3046, 3047, 3069, 3071, 3073, 3088, 3096, 3099, 3108, 3124, 3529, 3648
Zero-point energy: 148.2 kcal/mol
Entropy at 298.15 K (vibrations below 60 cm^-1 counted as 60): 465.1 J/(mol K)
Rotational constants (GHz): 1.270, 0.444, 0.406

**NS(=O)(=O)[C@H]1CC[C@@H]2CCC[C@@H]2S1, C8H15NO2S2**

28
C8H15NO2S2
O -1.021 1.711 -3.632
H 2.252 -2.110 0.791
H -2.623 0.322 1.124
H -1.232 1.370 1.353
C -0.337 -0.901 2.542
C -0.260 1.439 -1.146
H -1.777 -0.094 -1.260
H -1.161 -1.251 3.163
H 0.011 0.052 2.949
O 0.199 -0.354 -2.983
H -1.295 -1.600 0.760
C 1.645 -1.349 1.276
S 1.159 0.920 -0.152
H 0.447 -2.882 2.230
C -1.602 0.510 0.791
C -0.739 -0.713 1.081
N 1.398 1.858 -3.197
C -1.598 0.827 -0.701
H -2.393 1.522 -0.967
C 0.605 -0.741 0.309
H 0.522 -1.318 -0.609
H 2.208 1.259 -3.135
H 1.410 -1.950 3.372
H 1.322 2.340 -4.081
H -0.287 2.527 -1.094
C 0.826 -1.884 2.456
S 0.001 1.059 -2.872
H 2.322 -0.569 1.632

Vibrational wavenumbers, cm⁻¹: 42, 72, 76, 144, 176, 210, 230, 248, 270, 290, 320, 366, 402, 427, 458, 513, 530, 540, 567, 606, 629, 678, 705, 807, 841, 866, 890, 907, 922, 932, 936, 988, 1006, 1042, 1052, 1075, 1092, 1101, 1131, 1166, 1182, 1193, 1212, 1224, 1244, 1251, 1281, 1294, 1314, 1324, 1342, 1349, 1358, 1362, 1383, 1394, 1400, 1490, 1493, 1497, 1499, 1512, 1582, 3009, 3032, 3039, 3042, 3046, 3049, 3090, 3092, 3096, 3100, 3107, 3113, 3117, 3538, 3654
Zero-point energy: 148.0 kcal/mol
Entropy at 298.15 K (vibrations below 60 cm^-1 counted as 60): 465.8 J/(mol K)
Rotational constants (GHz): 1.430, 0.413, 0.372

**NS(=O)(=O)[C@H]1CC[C@H]2CCC[C@H]3CCCC[C@]321, C13H23NO2S**

40
C13H23NO2S
H 0.968 -2.503 -3.830
H -0.479 -0.177 2.099
H -2.149 -1.062 -2.428
O 0.317 -3.241 -0.802
C 0.628 2.265 1.062
H 1.564 -2.067 0.871
C -0.739 2.920 0.916
C -2.548 -0.236 -0.438
H 3.321 -0.670 1.759
H 2.649 -0.048 -0.495
N 0.191 -2.532 -3.185
C -0.177 0.108 -0.010
C -0.304 -0.731 -1.323
H 0.967 1.649 -0.962
H -0.280 -3.425 -3.197
C -1.838 1.864 0.928
C 2.329 0.592 0.325
H 1.223 -1.807 2.559
C -0.123 -0.770 1.254
C -1.796 -1.165 -1.405
H -1.896 1.382 1.907
H -0.809 -1.613 1.155
H -2.816 -0.757 0.481
H -1.432 1.436 -1.087
H -0.888 3.649 1.714
H 1.414 3.020 0.997
C 2.339 -0.216 1.620
C 0.944 1.170 0.025
H -2.813 2.318 0.741
C 1.273 -1.305 1.591
H -1.904 -2.210 -1.121
S 0.708 -2.163 -1.658
H 3.043 1.416 0.391
H -3.466 0.157 -0.874
H 2.180 0.440 2.479
O 2.083 -1.783 -1.777
C -1.533 0.856 -0.158
H -0.059 -0.072 -2.159
H -0.788 3.468 -0.029
H 0.696 1.843 2.066

Vibrational wavenumbers, cm⁻¹: 46, 89, 123, 148, 174, 180, 193, 198, 226, 251, 263, 272, 324, 332, 374, 391, 414, 420, 444, 462, 486, 503, 541, 560, 581, 597, 627, 651, 696, 784, 811, 834, 847, 861, 864, 894, 899, 921, 923, 945, 959, 994, 1001, 1007, 1031, 1045, 1062, 1075, 1086, 1090, 1097, 1110, 1139, 1151, 1170, 1172, 1182, 1195, 1204, 1226, 1248, 1256, 1273, 1291, 1302, 1304, 1315, 1323, 1325, 1345, 1354, 1364, 1367, 1375, 1383, 1390, 1392, 1396, 1404, 1409, 1427, 1482, 1493, 1497, 1500, 1503, 1506, 1510, 1518, 1520, 1592, 2955, 2989, 3019, 3029, 3031, 3034, 3041, 3043, 3052, 3056, 3057, 3070, 3072, 3076, 3078, 3083, 3090, 3100, 3124, 3128, 3131, 3534, 3646
Zero-point energy: 224.4 kcal/mol
Entropy at 298.15 K (vibrations below 60 cm^-1 counted as 60): 506.6 J/(mol K)
Rotational constants (GHz): 0.688, 0.399, 0.313

**NS(=O)(=O)[C@H]1CC[C@@H]2CCC[C@H]3CCCC[C@]321, C13H23NO2S**

40
C13H23NO2S
C 1.345 0.125 -0.573
O 2.208 2.523 0.071
H -0.613 2.189 -0.637
H 1.374 -0.465 -1.489
H -1.547 -2.616 -1.410
H 2.161 0.556 2.468
H -1.944 1.253 -0.004
S 2.041 1.693 -1.083
H -2.218 -2.424 0.881
H 4.264 1.658 -1.018
C 1.530 -0.100 1.871
H -1.745 1.033 2.282
H -2.300 -0.914 -3.083
C -1.851 -1.398 0.959
H 3.243 -0.133 0.490
O 1.350 2.171 -2.241
H 2.247 -1.559 0.411
H -0.576 0.562 3.496
H -2.289 -1.218 3.066
C -0.682 -1.229 -0.017
C -2.067 -0.617 -2.060
H -0.219 -1.698 -2.081
C -1.100 -1.619 -1.439
H 0.414 1.687 1.493
N 3.547 1.245 -1.598
H -0.595 0.818 -2.697
H -3.012 -0.621 -1.512
H -2.682 -0.749 0.675
C -1.442 -1.084 2.390
H -2.178 1.510 -2.430
C -0.083 0.205 0.042
H 1.339 -0.993 2.467
C -1.465 0.782 -2.040
C -1.049 1.189 -0.629
C -0.921 0.343 2.483
C 0.218 0.614 1.503
C 2.214 -0.479 0.545
H -0.672 -1.791 2.710
H 0.091 -1.933 0.310
H 3.661 1.487 -2.572

Vibrational wavenumbers, cm⁻¹: 55, 83, 95, 147, 165, 172, 196, 207, 249, 258, 264, 278, 331, 355, 365, 393, 406, 428, 448, 459, 498, 523, 555, 558, 605, 626, 646, 676, 720, 760, 794, 815, 847, 851, 875, 892, 897, 902, 907, 943, 945, 997, 1005, 1013, 1019, 1047, 1054, 1067, 1076, 1091, 1096, 1112, 1136, 1148, 1156, 1177, 1188, 1200, 1209, 1219, 1235, 1252, 1275, 1286, 1297, 1303, 1311, 1323, 1328, 1334, 1358, 1365, 1374, 1376, 1381, 1388, 1388, 1397, 1398, 1402, 1410, 1487, 1489, 1494, 1497, 1501, 1504, 1510, 1516, 1518, 1594, 3010, 3024, 3025, 3026, 3028, 3033, 3037, 3047, 3060, 3062, 3065, 3066, 3071, 3075, 3076, 3083, 3089, 3097, 3101, 3105, 3128, 3534, 3645
Zero-point energy: 224.4 kcal/mol
Entropy at 298.15 K (vibrations below 60 cm^-1 counted as 60): 507.2 J/(mol K)
Rotational constants (GHz): 0.680, 0.405, 0.317

**NS(=O)(=O)[C@H]1CC[C@H]2CCCCC[C@H]21, C10H19NO2S**

33
C10H19NO2S
H -2.236 2.411 0.324
H -1.850 0.016 -0.583
C 0.198 -0.025 -1.260
H 0.964 -3.339 3.139
H -2.460 2.047 -2.073
C 0.376 -1.541 -1.466
H 0.753 1.356 1.950
C -1.261 0.391 -1.424
C -1.422 2.721 -0.338
H 0.590 -1.790 -2.504
C -0.113 2.629 0.439
H -0.545 -2.049 -1.182
C 0.881 0.299 0.107
H -0.799 0.818 1.376
O -1.134 -1.897 1.206
O 0.240 -1.006 3.085
H 2.215 -0.974 1.308
N 0.729 -3.248 2.161
H -1.612 3.767 -0.592
H 1.522 -3.015 -0.288
C 1.503 -1.953 -0.525
H 1.834 0.783 -0.127
H -1.637 -0.125 -2.312
C 0.149 1.249 1.049
H -0.743 2.268 -2.328
C -1.482 1.891 -1.613
H 0.084 -3.961 1.854
H 0.766 0.499 -2.035
H -0.145 3.363 1.246
C 1.311 -1.065 0.705
S 0.130 -1.739 1.862
H 0.725 2.917 -0.204
H 2.471 -1.696 -0.959

Vibrational wavenumbers, cm⁻¹: 50, 61, 115, 164, 183, 200, 230, 255, 259, 288, 297, 332, 344, 409, 412, 436, 490, 499, 511, 541, 602, 637, 674, 715, 778, 820, 841, 853, 862, 893, 900, 940, 972, 976, 1000, 1015, 1043, 1045, 1081, 1088, 1093, 1100, 1134, 1167, 1178, 1183, 1203, 1218, 1233, 1245, 1264, 1287, 1294, 1314, 1323, 1335, 1349, 1359, 1368, 1377, 1385, 1396, 1397, 1403, 1405, 1410, 1487, 1489, 1490, 1495, 1500, 1506, 1510, 1592, 3005, 3008, 3009, 3017, 3023, 3027, 3046, 3046, 3060, 3063, 3064, 3069, 3073, 3085, 3093, 3110, 3121, 3536, 3648
Zero-point energy: 183.6 kcal/mol
Entropy at 298.15 K (vibrations below 60 cm^-1 counted as 60): 472.7 J/(mol K)
Rotational constants (GHz): 1.092, 0.474, 0.406